Computed conformers (gas phase, atoms numbered as in the SMILES, hydrogens last, from a machine-learned potential, ±0.1 kcal/mol)

**C=C[C@H](S/C=C\C)c1ccc(Cl)cc1**

conformer	shape	energy above the lowest (kcal/mol)
1	C1-C2-C3-S4 -113°; C2-C3-S4-C5 63°; C3-S4-C5-C6 148°; C2-C3-C8-C9 60°	0.00
2	C1-C2-C3-S4 -115°; C2-C3-S4-C5 63°; C3-S4-C5-C6 179°; C2-C3-C8-C9 -119°	0.47
3	C1-C2-C3-S4 -113°; C2-C3-S4-C5 -177°; C3-S4-C5-C6 -152°; C2-C3-C8-C9 66°	0.50
4	C1-C2-C3-S4 -111°; C2-C3-S4-C5 -176°; C3-S4-C5-C6 179°; C2-C3-C8-C9 67°	0.88
5	C1-C2-C3-S4 -3°; C2-C3-S4-C5 -73°; C3-S4-C5-C6 -152°; C2-C3-C8-C9 -153°	1.06

**Cc1ccc(CS)cc1**

conformer	shape	energy above the lowest (kcal/mol)
1	C4-C5-C6-S7 -98°; C5-C6-S7-H17 53°	0.00
2	C4-C5-C6-S7 -89°; C5-C6-S7-H17 179°	0.47

**C=C(C)C/N=C/Cl**

conformer	shape	energy above the lowest (kcal/mol)
1	C1-C2-C4-N5 -122°; C2-C4-N5-C6 120°	0.00
2	C1-C2-C4-N5 5°; C2-C4-N5-C6 -117°	0.21
3	C1-C2-C4-N5 0°; C2-C4-N5-C6 179°	1.96

**C=C(C)C/N=C\Cl**

conformer	shape	energy above the lowest (kcal/mol)
1	C1-C2-C4-N5 -1°; C2-C4-N5-C6 -180°	0.00
2	C1-C2-C4-N5 125°; C2-C4-N5-C6 -174°	0.05
3	C1-C2-C4-N5 -119°; C2-C4-N5-C6 109°	0.06
4	C1-C2-C4-N5 -3°; C2-C4-N5-C6 97°	0.12
5	C1-C2-C4-N5 -118°; C2-C4-N5-C6 -106°	0.25

**COC(=O)[C@H]1CCCC[C@@H]1NC(C)=O**

conformer	shape	energy above the lowest (kcal/mol)
1	C1-O2-C3-O4 -1°; O2-C3-C5-C6 141°; C9-C10-N11-C12 78°; C10-N11-C12-C13 176°; C3 on C5 equatorial; N11 on C10 equatorial	0.00
2	C1-O2-C3-O4 -1°; O2-C3-C5-C6 57°; C9-C10-N11-C12 163°; C10-N11-C12-C13 -177°; C3 on C5 axial; N11 on C10 axial	1.19
3	C1-O2-C3-O4 -1°; O2-C3-C5-C6 -83°; C9-C10-N11-C12 -64°; C10-N11-C12-C13 -173°; C3 on C5 equatorial; N11 on C10 equatorial	1.55
4	C1-O2-C3-O4 2°; O2-C3-C5-C6 -165°; C9-C10-N11-C12 163°; C10-N11-C12-C13 -178°; C3 on C5 axial; N11 on C10 axial	1.55
5	C1-O2-C3-O4 2°; O2-C3-C5-C6 -75°; C9-C10-N11-C12 105°; C10-N11-C12-C13 3°; C3 on C5 equatorial; N11 on C10 equatorial	2.46

**CC#CCc1cccc(Oc2ccccc2)c1**

conformer	shape	energy above the lowest (kcal/mol)
1	C3-C4-C5-C6 163°; C8-C9-O10-C11 -157°; C9-O10-C11-C12 51°	0.00
2	C3-C4-C5-C6 -163°; C8-C9-O10-C11 160°; C9-O10-C11-C12 -58°	0.01
3	C3-C4-C5-C6 -7°; C8-C9-O10-C11 -142°; C9-O10-C11-C12 39°	0.61
4	C3-C4-C5-C6 9°; C8-C9-O10-C11 -36°; C9-O10-C11-C12 -44°	0.62
5	C3-C4-C5-C6 57°; C8-C9-O10-C11 -144°; C9-O10-C11-C12 -143°	0.94